# Computed proton affinities (isolated molecules, 298.15 K, ±0.6 kcal/mol)

## C=Cc1ccc2ccc(C)cc2n1

ion formed: atom; proton affinity (kcal/mol)
- C=Cc1ccc2ccc(C)cc2[nH+]1: N; 233.0

## C=Cc1ccc2ccc(C3CC3)cc2n1

- C=Cc1ccc2ccc(C3CC3)cc2[nH+]1: N; 234.6

## C=Cc1ccc2ccc(C3CC3)nc2c1

- C=Cc1ccc2ccc(C3CC3)[nH+]c2c1: N; 233.0

## C=Cc1ccc2ccc(C=C)nc2c1

- C=Cc1ccc2ccc(C=C)[nH+]c2c1: N; 232.2

## C=Cc1ccc2ccc(C=O)cc2n1

- C=Cc1ccc2ccc(C=O)cc2[nH+]1: N; 225.5
- C=Cc1ccc2ccc(C=[OH+])cc2n1: O; 203.6

## C=Cc1ccc2ccc(C=O)nc2c1

- C=Cc1ccc2ccc(C=O)[nH+]c2c1: N; 225.3
- C=Cc1ccc2ccc(C=[OH+])nc2c1: O; 205.8

## C=Cc1ccc2ccc(CC)cc2n1

- C=Cc1ccc2ccc(CC)cc2[nH+]1: N; 233.5

## C=Cc1ccc2ccc(CN)cc2n1

- C=Cc1ccc2ccc(CN)cc2[nH+]1: N; 234.6
- C=Cc1ccc2ccc(C[NH3+])cc2n1: N; 221.6